**Calculated bond lengths and angles (gas phase, atoms numbered as in the SMILES, hydrogens last)**

**FC(F)(F)O/C=C\OCC1CC1**

bond	length (Å)
F1-C2	1.320
C2-F3	1.334
C2-F4	1.335
C2-O5	1.344
O5-C6	1.398
C6=C7	1.335
C7-O8	1.340
O8-C9	1.435
C9-C10	1.490
C10-C11	1.503
C11-C12	1.503
C12-C10	1.500
C6-H13	1.078
C7-H14	1.081
C9-H15	1.090
C9-H16	1.092
C10-H17	1.081
C11-H18	1.078
C11-H19	1.080
C12-H20	1.080
C12-H21	1.078

angle	value (degrees)
F1-C2-F3	108.6
F1-C2-F4	108.4
F1-C2-O5	107.9
F3-C2-F4	107.0
F3-C2-O5	112.6
F4-C2-O5	112.4
C2-O5-C6	114.9
O5-C6-C7	124.3
C6-C7-O8	132.5
C7-O8-C9	118.8
O8-C9-C10	107.7
C9-C10-C11	117.5
C9-C10-C12	118.6
C11-C10-C12	60.1

**OB(O)[C@H]1C[C@H]2CCO[C@@H]21**

bond	length (Å)
O1-B2	1.367
B2-O3	1.361
B2-C4	1.570
C4-C5	1.586
C5-C6	1.556
C6-C7	1.515
C7-C8	1.575
C8-O9	1.462
O9-C10	1.410
C10-C4	1.550
C10-C6	1.487
O1-H11	0.958
O3-H12	0.960
C4-H13	1.093
C5-H14	1.089
C5-H15	1.085
C6-H16	1.094
C7-H17	1.089
C7-H18	1.088
C8-H19	1.088
C8-H20	1.089
C10-H21	1.102

angle	value (degrees)
O1-B2-O3	118.0
O1-B2-C4	122.6
O3-B2-C4	119.4
B2-C4-C5	120.8
B2-C4-C10	120.0
C5-C4-C10	83.3
C4-C5-C6	85.7
C5-C6-C7	142.8
C5-C6-C10	86.4
C7-C6-C10	100.3
C6-C7-C8	97.8
C7-C8-O9	109.4
C8-O9-C10	102.3
O9-C10-C4	134.1

**OB(O)[C@H]1C[C@@H]2CCO[C@H]21**

bond	length (Å)
O1-B2	1.362
B2-O3	1.363
B2-C4	1.580
C4-C5	1.587
C5-C6	1.557
C6-C7	1.514
C7-C8	1.575
C8-O9	1.466
O9-C10	1.421
C10-C4	1.543
C10-C6	1.489
O1-H11	0.967
O3-H12	0.960
C4-H13	1.090
C5-H14	1.088
C5-H15	1.086
C6-H16	1.095
C7-H17	1.089
C7-H18	1.088
C8-H19	1.088
C8-H20	1.088
C10-H21	1.097

angle	value (degrees)
O1-B2-O3	119.0
O1-B2-C4	122.0
O3-B2-C4	119.0
B2-C4-C5	115.3
B2-C4-C10	113.9
C5-C4-C10	83.6
C4-C5-C6	85.3
C5-C6-C7	144.6
C5-C6-C10	86.5
C7-C6-C10	100.6
C6-C7-C8	97.4
C7-C8-O9	109.4
C8-O9-C10	102.3
O9-C10-C4	131.3

**OB(O)[C@H]1C[C@@H]2CCO[C@@H]21**

bond	length (Å)
O1-B2	1.363
B2-O3	1.362
B2-C4	1.578
C4-C5	1.555
C5-C6	1.547
C6-C7	1.526
C7-C8	1.526
C8-O9	1.424
O9-C10	1.414
C10-C4	1.558
C10-C6	1.553
O1-H11	0.957
O3-H12	0.957
C4-H13	1.094
C5-H14	1.091
C5-H15	1.090
C6-H16	1.087
C7-H17	1.089
C7-H18	1.089
C8-H19	1.086
C8-H20	1.095
C10-H21	1.088

angle	value (degrees)
O1-B2-O3	115.1
O1-B2-C4	121.5
O3-B2-C4	123.3
B2-C4-C5	120.3
B2-C4-C10	116.9
C5-C4-C10	89.6
C4-C5-C6	90.3
C5-C6-C7	116.0
C5-C6-C10	90.0
C7-C6-C10	103.1
C6-C7-C8	102.8
C7-C8-O9	104.8
C8-O9-C10	106.5
O9-C10-C4	115.7

**C#CC[C@H](C)CC(F)(F)F**

bond	length (Å)
C1#C2	1.206
C2-C3	1.462
C3-C4	1.538
C4-C5	1.524
C4-C6	1.527
C6-C7	1.504
C7-F8	1.340
C7-F9	1.342
C7-F10	1.339
C1-H11	1.061
C3-H12	1.091
C3-H13	1.089
C4-H14	1.092
C5-H15	1.090
C5-H16	1.089
C5-H17	1.089
C6-H18	1.091
C6-H19	1.090

angle	value (degrees)
C1-C2-C3	178.4
C2-C3-C4	112.8
C3-C4-C5	110.5
C3-C4-C6	113.3
C5-C4-C6	109.1
C4-C6-C7	115.2
C6-C7-F8	112.9
C6-C7-F9	112.0
C6-C7-F10	111.0
F8-C7-F9	106.8
F8-C7-F10	106.8
F9-C7-F10	107.0

**C#C/C=C/C=N/CO**

bond	length (Å)
C1#C2	1.208
C2-C3	1.421
C3=C4	1.344
C4-C5	1.452
C5=N6	1.274
N6-C7	1.447
C7-O8	1.404
C1-H9	1.062
C3-H10	1.084
C4-H11	1.081
C5-H12	1.096
C7-H13	1.093
C7-H14	1.094
O8-H15	0.960

angle	value (degrees)
C1-C2-C3	178.8
C2-C3-C4	123.6
C3-C4-C5	121.4
C4-C5-N6	121.3
C5-N6-C7	117.1
N6-C7-O8	110.2